**Heats of reaction, calculated (isolated molecules, 298.15 K, ±0.03 eV)**

{"reaction": "CS(=O)CC(C=O)N=O + hydroxylamine, NO -> CS(=O)CC(C=NO)N=O + water, O", "type": "oxime formation", "heat_of_reaction_ev": -0.542, "gibbs_energy_of_reaction_ev": -0.496}
{"reaction": "CS(=O)CC(C=O)N=O + methanol, CO -> COC(O)C(CS(C)=O)N=O", "type": "addition of methanol to the carbonyl group", "heat_of_reaction_ev": -0.609, "gibbs_energy_of_reaction_ev": -0.039}
{"reaction": "CS(=O)CC(C=O)N=O + hydrogen peroxide, OO -> CS(=O)CC(N=O)C(=O)O + water, O", "type": "oxidation of the C(=O)-H group with hydrogen peroxide", "heat_of_reaction_ev": -3.743, "gibbs_energy_of_reaction_ev": -3.646}
{"reaction": "CS(=O)CC(C=O)N=O + chlorine, ClCl -> CS(=O)CC(Cl)(C=O)N=O + hydrogen chloride, Cl", "type": "chlorination of a saturated carbon", "heat_of_reaction_ev": -1.107, "gibbs_energy_of_reaction_ev": -1.074}
{"reaction": "CS(=O)CC(C=O)N=O + hydrogen cyanide, C#N -> CS(=O)CC(N=O)C(O)C#N", "type": "addition of hydrogen cyanide to the carbonyl group", "heat_of_reaction_ev": -0.666, "gibbs_energy_of_reaction_ev": -0.146}
{"reaction": "CS(=O)CC(C=O)N=O + water, O -> CS(=O)CC(N=O)C(O)O", "type": "hydration of the carbonyl group", "heat_of_reaction_ev": -0.459, "gibbs_energy_of_reaction_ev": 0.088}
{"reaction": "CS(=O)CC(C=O)N=O + hydrogen, [H][H] -> CS(=O)CC(CO)N=O", "type": "hydrogenation of the C=O bond", "heat_of_reaction_ev": -0.943, "gibbs_energy_of_reaction_ev": -0.527}
{"reaction": "CS(=O)CC(C=O)N=O + methylamine, CN -> CN=CC(CS(C)=O)N=O + water, O", "type": "imine formation with methylamine", "heat_of_reaction_ev": -0.246, "gibbs_energy_of_reaction_ev": -0.200}
{"reaction": "C#CCC(=O)N(C)CN + chlorine, ClCl -> C#CCC(=O)N(C)C(N)Cl + hydrogen chloride, Cl", "type": "chlorination of a saturated carbon", "heat_of_reaction_ev": -1.410, "gibbs_energy_of_reaction_ev": -1.376}
{"reaction": "C#CCC(=O)N(C)CN + hydrogen, [H][H] -> C=CCC(=O)N(C)CN", "type": "hydrogenation of the C#C bond to C=C", "heat_of_reaction_ev": -1.750, "gibbs_energy_of_reaction_ev": -1.393}
{"reaction": "C#CCC(=O)N(C)CN + water, O -> carboxymethylacetylene, C#CCC(=O)O + CNCN", "type": "hydrolysis of the C(=O)-N bond", "heat_of_reaction_ev": 0.360, "gibbs_energy_of_reaction_ev": 0.285}
{"reaction": "C#CCC(=O)N(C)CN + methane, C -> propyne, C#CC + CC(=O)N(C)CN", "type": "exchange of groups with methane", "heat_of_reaction_ev": 0.026, "gibbs_energy_of_reaction_ev": -0.048}
{"reaction": "C#CCC(=O)N(C)CN + chlorine, ClCl -> C#CC(Cl)C(=O)N(C)CN + hydrogen chloride, Cl", "type": "chlorination of a saturated carbon", "heat_of_reaction_ev": -1.013, "gibbs_energy_of_reaction_ev": -0.997}
{"reaction": "C#CCC(=O)N(C)CN + methane, C -> ethylacetylene, C#CCC + CN(C=O)CN", "type": "exchange of groups with methane", "heat_of_reaction_ev": 0.232, "gibbs_energy_of_reaction_ev": 0.128}